Calculated positions (Å) and forces (eV/Å, ±0.009), distorted molecules. Atoms in the order of the SMILES, hydrogens last

C=C[C@H](OC/C=C/C1CC1)SC

Energy above the relaxed shape: 10.218 eV

Positions:
C1 -2.912 -1.705 -1.939
C2 -1.969 -2.124 -1.368
C3 -1.147 -0.892 -0.549
O4 -1.662 0.206 -0.854
C5 -1.725 0.849 0.485
C6 -0.378 1.553 1.012
C7 0.268 0.995 1.917
C8 1.707 1.245 2.379
C9 2.681 0.191 2.072
C10 2.875 1.657 1.613
S11 0.702 -0.982 -1.197
C12 0.217 -0.599 -2.938
H13 -3.612 -2.636 -2.542
H14 -3.319 -0.717 -2.373
H15 -1.428 -3.038 -1.261
H16 -0.877 -1.345 0.589
H17 -2.104 0.276 1.156
H18 -2.323 1.877 0.214
H19 0.125 1.988 0.129
H20 -0.296 0.287 2.865
H21 1.605 1.599 3.546
H22 2.513 -0.572 1.504
H23 3.395 0.022 2.901
H24 3.611 2.089 1.759
H25 2.436 1.443 0.339
H26 -0.195 -1.402 -3.600
H27 -0.065 0.593 -3.091
H28 1.217 -0.215 -3.423

Forces:
C1 -13.359 0.919 -10.284
C2 11.599 0.119 8.125
C3 4.408 -9.943 -0.250
O4 -1.730 5.155 3.156
C5 1.694 10.315 -5.160
C6 -3.949 -0.837 -7.549
C7 3.176 -3.146 8.462
C8 -2.559 0.929 4.296
C9 3.272 4.560 5.319
C10 -14.553 -10.030 -8.819
S11 -1.728 0.126 -1.120
C12 3.076 3.849 -1.325
H13 1.851 2.595 1.517
H14 1.072 -1.418 1.850
H15 -0.556 -0.737 0.008
H16 -1.346 1.764 -2.513
H17 -2.786 -3.687 4.000
H18 0.477 -2.826 0.941
H19 -0.125 0.529 0.900
H20 1.468 1.846 -3.194
H21 0.652 -0.945 -2.855
H22 -1.093 -4.005 -3.659
H23 -0.665 -0.428 -0.451
H24 11.890 7.641 2.754
H25 1.871 1.636 3.496
H26 -0.067 1.048 0.914
H27 -1.042 -3.221 0.755
H28 -0.946 -1.808 0.686

C=C/C=C(/C(=O)C(F)F)c1ccc(N)cc1

Energy above the relaxed shape: 7.234 eV

Positions:
C1 0.293 1.854 -3.358
C2 0.286 1.147 -2.318
C3 -1.055 0.680 -1.432
C4 -1.133 0.094 -0.446
C5 -2.505 -0.308 0.213
O6 -2.531 -0.864 1.171
C7 -3.878 -0.033 -0.477
F8 -3.877 1.336 -0.649
F9 -3.803 -0.368 -1.751
C10 -0.004 -0.260 0.604
C11 0.905 0.833 0.890
C12 2.199 0.351 1.532
C13 2.333 -0.988 1.943
N14 3.457 -1.218 2.810
C15 1.396 -1.885 1.661
C16 0.303 -1.460 0.886
H17 -0.687 2.150 -3.732
H18 1.012 2.013 -3.889
H19 1.189 0.728 -1.753
H20 -1.879 1.011 -1.998
H21 -4.624 -0.216 0.114
H22 0.779 1.745 0.580
H23 2.821 1.388 1.845
H24 4.293 -0.491 2.619
H25 3.768 -2.249 2.674
H26 1.532 -2.876 1.884
H27 -0.403 -2.359 0.674

Forces:
C1 -9.084 0.317 1.647
C2 -0.336 -4.708 8.072
C3 4.285 9.982 -17.176
C4 -1.475 -8.980 17.277
C5 0.315 4.239 -9.259
O6 -0.253 -5.284 9.732
C7 7.027 4.402 -3.388
F8 -0.534 1.176 1.102
F9 -1.117 -2.464 -1.029
C10 -1.172 8.053 -4.216
C11 3.676 -8.939 3.050
C12 -3.244 5.553 -0.888
C13 3.494 3.422 1.783
N14 2.146 -0.845 -1.381
C15 -1.502 0.974 -1.679
C16 -0.462 -8.780 2.038
H17 0.200 0.235 -0.139
H18 8.198 2.004 -5.622
H19 -0.932 0.716 -1.348
H20 -1.156 0.102 -0.459
H21 -4.760 -2.170 2.608
H22 -0.723 4.939 -1.476
H23 -0.926 -3.610 -0.631
H24 -2.602 -2.574 0.404
H25 -0.197 2.546 0.447
H26 0.107 -2.208 0.611
H27 1.026 1.904 -0.080

CSCC(=O)/C=C/CCl

Energy above the relaxed shape: 2.366 eV

Positions:
C1 -1.047 -1.848 -2.138
S2 -1.973 -1.600 -0.610
C3 -1.988 0.155 -0.519
C4 -0.489 0.635 -0.390
O5 -0.120 1.154 -1.367
C6 0.254 0.516 0.864
C7 1.405 0.898 0.906
C8 2.289 0.909 2.117
Cl9 1.586 0.252 3.504
H10 -1.726 -1.394 -2.988
H11 -1.066 -2.930 -2.431
H12 -0.100 -1.339 -2.249
H13 -2.473 0.404 0.233
H14 -2.503 0.463 -1.454
H15 -0.347 0.074 1.561
H16 1.890 1.422 0.039
H17 3.099 0.335 1.914
H18 2.585 1.932 2.515

Forces:
C1 -2.584 0.264 -2.647
S2 0.433 -1.699 0.411
C3 5.002 -1.994 -6.370
C4 -4.189 -0.750 0.660
O5 2.822 2.003 -3.499
C6 -7.742 -2.507 -2.416
C7 9.256 4.326 0.595
C8 -1.195 3.137 -0.042
Cl9 -1.380 -1.398 2.172
H10 1.274 -0.595 1.453
H11 0.473 0.921 0.778
H12 0.348 -0.262 0.428
H13 -4.701 2.149 6.970
H14 0.854 0.588 0.615
H15 -0.737 -1.056 2.417
H16 -0.631 -0.799 0.591
H17 2.785 -1.337 -0.643
H18 -0.091 -0.990 -1.471

N#Cc1ccnc(C(F)F)n1

Energy above the relaxed shape: 0.426 eV

Positions:
N1 -1.060 -3.789 -0.058
C2 -0.719 -2.738 -0.088
C3 -0.093 -1.415 -0.136
C4 1.081 -1.187 -0.787
C5 1.531 0.158 -0.802
N6 0.845 1.134 -0.295
C7 -0.261 0.817 0.284
C8 -1.051 1.933 0.920
F9 -1.362 2.880 -0.014
F10 -0.304 2.583 1.831
N11 -0.775 -0.386 0.343
H12 1.671 -1.982 -1.272
H13 2.467 0.374 -1.305
H14 -2.005 1.562 1.357

Forces:
N1 -2.293 -6.481 0.160
C2 2.829 7.017 -0.052
C3 -0.980 -0.256 -0.550
C4 1.798 0.044 -0.610
C5 0.611 -2.009 -1.062
N6 1.793 1.756 -0.338
C7 -1.585 -0.244 0.630
C8 -1.043 0.469 -0.170
F9 -0.027 -0.445 -0.050
F10 0.057 -0.350 0.332
N11 -1.497 -0.451 1.326
H12 -0.419 0.522 0.428
H13 -0.048 0.176 0.078
H14 0.807 0.250 -0.122